**Vibrations of CC(C)[C@@](N)(C#N)C[S@@](C)=O, C7H14N2OS (calculated, gas phase, harmonic)**

Harmonic vibrations (cm^-1): 47, 80, 105, 131, 144, 186, 212, 220, 234, 256, 265, 311, 339, 350, 382, 402, 405, 422, 502, 567, 635, 700, 712, 729, 869, 886, 932, 937, 952, 961, 978, 1011, 1030, 1094, 1102, 1155, 1183, 1212, 1258, 1268, 1335, 1349, 1359, 1383, 1406, 1423, 1432, 1455, 1475, 1500, 1503, 1518, 1524, 1674, 2269, 3031, 3038, 3044, 3045, 3051, 3115, 3117, 3122, 3127, 3132, 3151, 3160, 3468, 3582
Zero-point energy: 550.0 kJ/mol
Entropy at 298.15 K (vibrations below 60 cm^-1 counted as 60): 470.7 J/(mol K)
Rotational constants (GHz): 1.536, 0.646, 0.556